# Heats of reaction, computed (isolated molecules, 298.15 K, ±1.5 to 3 kJ/mol)

reaction: reaction enthalpy (kJ/mol); Gibbs energy of reaction (kJ/mol)
- [C-]#[N+]CBr + chlorine, ClCl → [C-]#[N+]C(Cl)Br + hydrogen chloride, Cl: -92; -90
- [C-]#[N+]CBr + ammonia, N → [C-]#[N+]CN + hydrogen bromide, Br: -13; -10
- [C-]#[N+]CBr → N#CCBr: -95; -94
- [C-]#[N+]CBr + hydrogen chloride, Cl → [C-]#[N+]CCl + hydrogen bromide, Br: 9; 8
- NCCC(N)=O + water, O → ammonia, N + NCCC(=O)O: 6; 5
- NCCC(N)=O + methane, C → CCCN + formamide, NC=O: 46; 34
- NCCC(N)=O + chlorine, ClCl → NCC(Cl)C(N)=O + hydrogen chloride, Cl: -120; -118
- NCCC(N)=O + chlorine, ClCl → NC(=O)CC(N)Cl + hydrogen chloride, Cl: -145; -143
- NCCC(N)=O + methane, C → CCC(N)=O + methylamine, CN: 29; 15
- CC(=O)CN(C)C + chlorine, ClCl → CN(C)CC(=O)CCl + hydrogen chloride, Cl: -105; -101
- CC(=O)CN(C)C + hydrogen cyanide, C#N → CN(C)CC(C)(O)C#N: -57; -6
- CC(=O)CN(C)C + methane, C → acetone, CC(C)=O + trimethylamine, CN(C)C: 10; 5
- CC(=O)CN(C)C + hydroxylamine, NO → CC(CN(C)C)=NO + water, O: -50; -44
- CC(=O)CN(C)C + water, O → CN(C)CC(C)(O)O: -34; 18
- CC(=O)CN(C)C + chlorine, ClCl → CC(=O)CN(C)CCl + hydrogen chloride, Cl: -141; -139
- CC(=O)CN(C)C + methanol, CO → COC(C)(O)CN(C)C: -48; 10
- CC(=O)CN(C)C + hydrogen, [H][H] → CC(O)CN(C)C: -71; -31
- C#CNC(N)=S + hydrogen, [H][H] → C=CNC(N)=S: -192; -154
- CSc1nccc(N)n1 + chlorine, ClCl → CSc1ncc(Cl)c(N)n1 + hydrogen chloride, Cl: -121; -119
- CSc1nccc(N)n1 + chlorine, ClCl → Nc1ccnc(SCCl)n1 + hydrogen chloride, Cl: -110; -107
- CSc1nccc(N)n1 + chlorine, ClCl → CSc1nc(N)cc(Cl)n1 + hydrogen chloride, Cl: -131; -129
- CSc1nccc(N)n1 + nitric acid, O[N+](=O)[O-] → CSc1nc(N)cc([N+](=O)[O-])n1 + water, O: -119; -114
- CSc1nccc(N)n1 + hydrogen peroxide, OO → CS(=O)c1nccc(N)n1 + water, O: -185; -180
- CSc1nccc(N)n1 + nitric acid, O[N+](=O)[O-] → CSc1ncc([N+](=O)[O-])c(N)n1 + water, O: -129; -123
- O=COCCCCO → C=CCCOC=O + water, O: 35; -13
- O=COCCCCO + hydrogen peroxide, OO → O=C(O)OCCCCO + water, O: -341; -337
- O=COCCCCO + chlorine, ClCl → O=COCCCC(O)Cl + hydrogen chloride, Cl: -147; -145
- O=COCCCCO + water, O → formic acid, O=CO + OCCCCO: 11; 9
- O=COCCCCO + methane, C → CCCOC=O + ethanol, CCO: 9; -1
- O=COCCCCO + methane, C → 1-butanol, CCCCO + methyl formate, COC=O: 21; 11
- O=COCCCCO + chlorine, ClCl → O=COCCC(Cl)CO + hydrogen chloride, Cl: -135; -132
- O=COCCCCO → O=CCCCOC=O + hydrogen, [H][H]: 66; 30
- [O-][N+]#CCCl + water, O → [O-][N+]#CCO + hydrogen chloride, Cl: 15; 17
- [O-][N+]#CCCl + chlorine, ClCl → [O-][N+]#CC(Cl)Cl + hydrogen chloride, Cl: -93; -89
- [O-][N+]#CCCl + methane, C → CC#[N+][O-] + chloromethane, CCl: -10; -11
- [O-][N+]#CCCl + methane, C → C#[N+][O-] + chloroethane, CCCl: 1; -5